## Reaction energies, computed (gas phase, 298.15 K, ±0.03 eV)

reaction: ΔH (eV) | ΔG (eV) | log10 K
NC(C=O)NC(=O)c1ccccc1 + ClCl → NC(Cl)(C=O)NC(=O)c1ccccc1 + Cl: -1.349 | -1.307 | 22.1
NC(CO)NC(=O)c1ccccc1 → NC(C=O)NC(=O)c1ccccc1 + [H][H]: 0.794 | 0.416 | -7.0
NC(Cl)NC(=O)c1ccccc1 + O[N+](=O)[O-] → NC(Cl)NC(=O)c1ccc([N+](=O)[O-])cc1 + O: -1.235 | -1.197 | 20.2